Proton affinities of CC(=O)c1nccc(CO)n1 (calculated, isolated molecules, 298.15 K, from a machine-learned potential, ±2 kJ/mol)

ion formed	atom	proton affinity (kJ/mol)
CC(=O)c1nccc(CO)[nH+]1	N	933
CC(=O)c1nc(CO)cc[nH+]1	N	928
CC(=[OH+])c1nccc(CO)n1	O	876